Conformers, calculated (gas phase, atoms numbered as in the SMILES, hydrogens last, from a machine-learned potential, ±0.1 kcal/mol)

**C=C[C@H](C=O)C[C@@H](C=C)SC**

{"conformer": "1", "shape": "C1-C2-C3-C4 -115°; C2-C3-C4-O5 -75°; C2-C3-C6-C7 -159°; C3-C6-C7-C8 179°; C6-C7-C8-C9 11°", "delta_e_kcal_per_mol": 0.00}
{"conformer": "2", "shape": "C1-C2-C3-C4 -112°; C2-C3-C4-O5 -124°; C2-C3-C6-C7 -63°; C3-C6-C7-C8 176°; C6-C7-C8-C9 10°", "delta_e_kcal_per_mol": 0.16}
{"conformer": "3", "shape": "C1-C2-C3-C4 26°; C2-C3-C4-O5 -115°; C2-C3-C6-C7 -171°; C3-C6-C7-C8 57°; C6-C7-C8-C9 -128°", "delta_e_kcal_per_mol": 0.85}
{"conformer": "4", "shape": "C1-C2-C3-C4 21°; C2-C3-C4-O5 -81°; C2-C3-C6-C7 -153°; C3-C6-C7-C8 179°; C6-C7-C8-C9 11°", "delta_e_kcal_per_mol": 0.92}
{"conformer": "5", "shape": "C1-C2-C3-C4 121°; C2-C3-C4-O5 -122°; C2-C3-C6-C7 -172°; C3-C6-C7-C8 56°; C6-C7-C8-C9 -128°", "delta_e_kcal_per_mol": 0.95}

**C=C[C@H](C=O)C[C@@H](C=C)[N+](=O)[O-]**

{"conformer": "1", "shape": "C1-C2-C3-C4 -117°; C2-C3-C4-O5 -117°; C2-C3-C6-C7 -64°; C3-C6-C7-C8 -177°; C6-C7-C8-C9 -122°", "delta_e_kcal_per_mol": 0.00}
{"conformer": "2", "shape": "C1-C2-C3-C4 -115°; C2-C3-C4-O5 -118°; C2-C3-C6-C7 -59°; C3-C6-C7-C8 180°; C6-C7-C8-C9 -1°", "delta_e_kcal_per_mol": 0.91}
{"conformer": "3", "shape": "C1-C2-C3-C4 -108°; C2-C3-C4-O5 -115°; C2-C3-C6-C7 -176°; C3-C6-C7-C8 58°; C6-C7-C8-C9 -122°", "delta_e_kcal_per_mol": 0.99}
{"conformer": "4", "shape": "C1-C2-C3-C4 -115°; C2-C3-C4-O5 -129°; C2-C3-C6-C7 57°; C3-C6-C7-C8 165°; C6-C7-C8-C9 -123°", "delta_e_kcal_per_mol": 1.75}

**C=C[C@H](C=O)C[C@H](C=C)c1ccc(F)cc1**

{"conformer": "1", "shape": "C1-C2-C3-C4 -108°; C2-C3-C4-O5 -113°; C2-C3-C6-C7 -176°; C3-C6-C7-C8 177°; C6-C7-C8-C9 0°", "delta_e_kcal_per_mol": 0.00}
{"conformer": "2", "shape": "C1-C2-C3-C4 -108°; C2-C3-C4-O5 -112°; C2-C3-C6-C7 -175°; C3-C6-C7-C8 177°; C6-C7-C8-C9 112°", "delta_e_kcal_per_mol": 0.18}
{"conformer": "3", "shape": "C1-C2-C3-C4 -107°; C2-C3-C4-O5 -124°; C2-C3-C6-C7 -66°; C3-C6-C7-C8 -65°; C6-C7-C8-C9 116°", "delta_e_kcal_per_mol": 0.42}
{"conformer": "4", "shape": "C1-C2-C3-C4 -109°; C2-C3-C4-O5 -125°; C2-C3-C6-C7 -70°; C3-C6-C7-C8 -70°; C6-C7-C8-C9 -12°", "delta_e_kcal_per_mol": 1.01}
{"conformer": "5", "shape": "C1-C2-C3-C4 -108°; C2-C3-C4-O5 -98°; C2-C3-C6-C7 -157°; C3-C6-C7-C8 -54°; C6-C7-C8-C9 115°", "delta_e_kcal_per_mol": 1.19}